**Conformers (computed, isolated molecules, atoms numbered as in the SMILES, hydrogens last, ±0.1 kcal/mol)**

**CC(C)CC(=O)/C=C(\O)C(=O)O**

conformer  shape                                                                                                                        relative energy (kcal/mol)
1          C1-C2-C4-C5 -177°; C2-C4-C5-O6 -110°; C4-C5-C7-C8 -178°; C7-C8-O9-H23 0°; C7-C8-C10-O11 -1°; hydrogen bond O9-H···O6 1.63 Å  0.00
2          C1-C2-C4-C5 -170°; C2-C4-C5-O6 22°; C4-C5-C7-C8 -178°; C7-C8-O9-H23 0°; C7-C8-C10-O11 0°; hydrogen bond O9-H···O6 1.64 Å     0.05
3          C1-C2-C4-C5 67°; C2-C4-C5-O6 21°; C4-C5-C7-C8 -178°; C7-C8-O9-H23 0°; C7-C8-C10-O11 -1°; hydrogen bond O9-H···O6 1.68 Å      0.90
4          C1-C2-C4-C5 60°; C2-C4-C5-O6 86°; C4-C5-C7-C8 178°; C7-C8-O9-H23 0°; C7-C8-C10-O11 -1°; hydrogen bond O9-H···O6 1.63 Å       1.08
5          C1-C2-C4-C5 -170°; C2-C4-C5-O6 21°; C4-C5-C7-C8 -178°; C7-C8-O9-H23 0°; C7-C8-C10-O11 180°; hydrogen bond O9-H···O6 1.68 Å   1.58

**CC(C)CC(=O)/C=C(/O)C(F)(F)F**

conformer  shape                                                                                          relative energy (kcal/mol)
1          C1-C2-C4-C5 -69°; C2-C4-C5-O6 -11°; C4-C5-C7-C8 -172°; C7-C8-O9-H24 -176°; C7-C8-C10-F11 174°  0.00
2          C1-C2-C4-C5 61°; C2-C4-C5-O6 -111°; C4-C5-C7-C8 -161°; C7-C8-O9-H24 -172°; C7-C8-C10-F11 -75°  0.26
3          C1-C2-C4-C5 -59°; C2-C4-C5-O6 113°; C4-C5-C7-C8 167°; C7-C8-O9-H24 176°; C7-C8-C10-F11 70°     0.31
4          C1-C2-C4-C5 -63°; C2-C4-C5-O6 -1°; C4-C5-C7-C8 180°; C7-C8-O9-H24 180°; C7-C8-C10-F11 -62°     1.45
5          C1-C2-C4-C5 -61°; C2-C4-C5-O6 90°; C4-C5-C7-C8 168°; C7-C8-O9-H24 175°; C7-C8-C10-F11 -53°     1.58